**Computed deprotonation enthalpies of C=Cc1coc(CN)n1 (gas phase, 298.15 K, ±2 kJ/mol)**

ion formed          atom  deprotonation enthalpy (kJ/mol)
C=Cc1coc(C[NH-])n1  N     1623